Calculated bonds broken and formed (gas phase, 298.15 K, bond dissociation enthalpies in kJ/mol, machine-learned potential, ±2 kJ/mol)

NC(C(=O)OCC(=O)O)C1CC1 + S -> NC(S)C(=O)OCC(=O)O + C1CC1; broken C-C in NC(C(=O)OCC(=O)O)C1CC1 332.7, S-H in S 380.5; formed C-S in NC(S)C(=O)OCC(=O)O 229.6, C-H in C1CC1 454.7; ΔH 713.2 - 684.3 = 28.9 kJ/mol

NC(C(=O)OCC(F)(F)F)C1CC1 + C -> CC1CC1 + NCC(=O)OCC(F)(F)F; broken C-C in NC(C(=O)OCC(F)(F)F)C1CC1 330.3, C-H in C 438.0; formed C-C in CC1CC1 412.3, C-H in NCC(=O)OCC(F)(F)F 334.4; ΔH 768.3 - 746.7 = 21.6 kJ/mol

NC(C(=O)OCC1CC1)C(F)(F)F + [H][H] -> NCC(F)(F)F + O=COCC1CC1; broken C-C in NC(C(=O)OCC1CC1)C(F)(F)F 344.2, H-H in [H][H] 435.4; formed C-H in NCC(F)(F)F 391.6, C-H in O=COCC1CC1 413.1; ΔH 779.6 - 804.7 = -25.1 kJ/mol